Bond strengths of C=CC1CCCC(C(C)=O)N1 (calculated, isolated molecules, 298.15 K, some bonds left out, from a machine-learned potential, ±2 kJ/mol):

bond: radicals formed, bond dissociation enthalpy (kJ/mol)
C-C: [CH]=C (vinyl radical) + CC(=O)C1CCC[CH]N1, 392
C-C: C=CC1CCC[CH]N1 + C[C]=O (acetyl radical), 318
C-C: C=CC1CCCC([C]=O)N1 + [CH3] (methyl radical), 349
C-H: [CH]=CC1CCCC(C(C)=O)N1 + [H] (hydrogen atom), 465
C-H: C=[C]C1CCCC(C(C)=O)N1 + [H] (hydrogen atom), 457
C-H: C=C[C]1CCCC(C(C)=O)N1 + [H] (hydrogen atom), 329
C-H: C=CC1[CH]CCC(C(C)=O)N1 + [H] (hydrogen atom), 425
C-H: C=CC1C[CH]CC(C(C)=O)N1 + [H] (hydrogen atom), 414
C-H: C=CC1CC[CH]C(C(C)=O)N1 + [H] (hydrogen atom), 419
C-H: [CH2]C(=O)C1CCCC(C=C)N1 + [H] (hydrogen atom), 403
N-H: C=CC1CCCC(C(C)=O)[N]1 + [H] (hydrogen atom), 400